**Computed bonds broken and formed (isolated molecules, 298.15 K, bond dissociation enthalpies in kcal/mol, from a machine-learned potential, ±0.6 kcal/mol)**

O=C(CCO)c1cccc(C(F)(F)F)c1 + N (ammonia) → NO (hydroxylamine) + CCC(=O)c1cccc(C(F)(F)F)c1; broken O-C in O=C(CCO)c1cccc(C(F)(F)F)c1 96.2, N-H in N (ammonia) 107.2; formed O-N in NO (hydroxylamine) 63.6, C-H in CCC(=O)c1cccc(C(F)(F)F)c1 101.9; ΔH 203.4 - 165.5 = 37.9 kcal/mol

S=C(CCl)OCc1ccco1 + CCl (chloromethane) → C (methane) + S=C(CCl)OC(Cl)c1ccco1; broken H-C in S=C(CCl)OCc1ccco1 85.6, C-Cl in CCl (chloromethane) 83.6; formed H-C in C (methane) 104.7, C-Cl in S=C(CCl)OC(Cl)c1ccco1 67.1; ΔH 169.2 - 171.8 = -2.6 kcal/mol